**Computed proton affinities (isolated molecules, 298.15 K, from a machine-learned potential, ±0.6 kcal/mol)**

COC1CCCCC(N)(OC(=O)c2cnc(N)nc2)C1:

ion formed,atom,proton affinity (kcal/mol)
COC1CCCCC([NH3+])(OC(=O)c2cnc(N)nc2)C1,N,233.0
COC1CCCCC(N)(OC(=O)c2cnc(N)[nH+]c2)C1,N,221.8
COC1CCCCC(N)(OC(=O)c2cnc([NH3+])nc2)C1,N,204.8

CN(C)c1ccc2c([N+](=O)[O-])c[nH]c2c1:

ion formed,atom,proton affinity (kcal/mol)
C[NH+](C)c1ccc2c([N+](=O)[O-])c[nH]c2c1,N,222.7